**Computed heats of reaction (gas phase, 298.15 K, ±0.03 eV)**

reaction	ΔH (eV)	ΔG (eV)
O=CCC=CC(=O)CC1CC1 + hydrogen, [H][H] -> O=CCCCC(=O)CC1CC1	-1.272	-0.876
O=CCC=CC(=O)CC1CC1 + bromine, BrBr -> O=CCC(Br)C(Br)C(=O)CC1CC1	-1.135	-0.589
O=CCC=CC(=O)CC1CC1 + water, O -> O=CCC=CC(O)(O)CC1CC1	-0.167	0.394
O=CCC=CC(=O)CC1CC1 + chlorine, ClCl -> O=CC(Cl)C=CC(=O)CC1CC1 + hydrogen chloride, Cl	-1.150	-1.124
O=CCC=CC(=O)CCl + hydrogen, [H][H] -> O=CCC=CC(O)CCl	-0.709	-0.333
O=CCC=CC(=O)CCl + water, O -> O=C(C=CCC(O)O)CCl	-0.379	0.121
O=CCC=CC(=O)CCl + hydrogen peroxide, OO -> O=C(O)CC=CC(=O)CCl + water, O	-3.841	-3.783
O=CCC=CC(=O)CCl + hydrogen chloride, Cl -> O=CCC(Cl)CC(=O)CCl	-0.619	-0.132
O=CCC=CC(=O)CS + 1,3-butadiene, C=CC=C -> O=CCC1CC=CCC1C(=O)CS	-1.739	-1.052
O=CCC=CC(=O)CS + water, O -> O=C(C=CCC(O)O)CS	-0.354	0.175
O=CCC=CC(=O)CS + water, O -> O=CCC=CC(O)(O)CS	-0.269	0.245
O=CCC=CC(=O)CS + hydrogen chloride, Cl -> O=CCCC(Cl)C(=O)CS	-0.566	-0.064
O=CCC=CC(=O)C[N+](=O)[O-] + methylamine, CN -> CN=C(C=CCC=O)C[N+](=O)[O-] + water, O	-0.162	-0.110
O=CCC=CC(=O)C[N+](=O)[O-] + methane, C -> CC=CC(=O)C[N+](=O)[O-] + acetaldehyde, CC=O	0.016	-0.100
O=CCC=CC(=O)C[N+](=O)[O-] + hydroxylamine, NO -> O=C(C=CCC=NO)C[N+](=O)[O-] + water, O	-0.562	-0.494
O=CCC=CC(=O)C[N+](=O)[O-] + water, O -> O=C(C=CCC(O)O)C[N+](=O)[O-]	-0.366	0.141